# Reaction energies, calculated (isolated molecules, 298.15 K, from a machine-learned potential, ±2 kJ/mol)

reaction,ΔH (kJ/mol),ΔG (kJ/mol),log10 K
CN=C(C)C(=O)O -> CC=NC + carbon dioxide (O=C=O),-21.6,-63.9,11.2
CN=C(C)C(=O)O + chlorine (ClCl) -> CN=C(CCl)C(=O)O + hydrogen chloride (Cl),-86.2,-82.9,14.5